## Heats of reaction (computed, gas phase, 298.15 K, ±0.03 eV)

reaction: type | ΔH (eV) | Gibbs energy of reaction (eV)
NC(O)(CC1CCC1)C1CO1 ⇌ NC(=CC1CCC1)C1CO1 + O (water): loss of water | 0.501 | -0.023
NC(O)(CC1CCC1)C1CO1 + [H][H] (hydrogen) ⇌ CCCCCC(N)(O)C1CO1: opening of the four-membered ring with hydrogen | -1.447 | -1.152